Computed deprotonation enthalpies (isolated molecules, 298.15 K, machine-learned potential, ±2 kJ/mol)

CCc1ccc2nc(C(C)=O)[nH]c2c1

ion formed: atom | deprotonation enthalpy (kJ/mol)
CCc1ccc2nc(C(C)=O)[n-]c2c1: N | 1416
[CH2-]C(=O)c1nc2ccc(CC)cc2[nH]1: C | 1478

O=C(OCO)C(O)C1CC1

O=C(OCO)[C-](O)C1CC1: C | 1505
O=C(OCO)C([O-])C1CC1: O | 1521

CP(C)CC(O)C(O)CCl

CP(C)CC(O)C([O-])CCl: O | 1465
CP(C)CC([O-])C(O)CCl: O | 1472

CC(=O)Oc1cc(CN)ccc1N(C)C

[CH2-]C(=O)Oc1cc(CN)ccc1N(C)C: C | 1517
CC(=O)Oc1cc(C[NH-])ccc1N(C)C: N | 1621

CC(=O)CC=CC(C)(C)C

CC(=O)[CH-]C=CC(C)(C)C: C | 1479
[CH2-]C(=O)CC=CC(C)(C)C: C | 1528

N#CCC(O)CCN

N#CCC([O-])CCN: O | 1497
N#C[CH-]C(O)CCN: C | 1529

C=CCNC(=O)NCC=C

C=CC[N-]C(=O)NCC=C: N | 1492

[N-]=[N+]=CC=CC(N)=O

[N-]=[N+]=CC=CC([NH-])=O: N | 1482

CC(=O)Nc1cc(C(N)=O)no1

CC(=O)[N-]c1cc(C(N)=O)no1: N | 1387
CC(=O)Nc1cc(C([NH-])=O)no1: N | 1472
[CH2-]C(=O)Nc1cc(C(N)=O)no1: C | 1489

OC1CCCC1Cl

[O-]C1CCCC1Cl: O | 1525